Distorted molecules, calculated positions (Å), relaxed positions (Å), forces (kcal/mol/Å, ±0.2) and work on the way back, half of force times distance (kcal/mol). Atoms in the order of the SMILES, hydrogens last

**C[S@@](=O)[C@@H]1CC[C@@H](c2ccc([N+](=O)[O-])cc2)C1=O**

atom x y z x0 y0 z0 Fx Fy Fz work
C1 1.831 -4.549 1.187 1.860 -4.545 1.204 34.8 5.9 18.6 0.7
S2 2.305 -2.807 1.121 2.300 -2.804 1.126 0.7 -11.8 2.5 0.0
O3 2.831 -2.587 -0.244 2.829 -2.566 -0.239 0.4 3.6 -3.2 0.0
C4 0.607 -2.162 1.131 0.590 -2.158 1.106 -0.2 -5.6 -30.7 0.4
C5 -0.180 -2.543 -0.154 -0.188 -2.547 -0.151 -15.1 13.5 16.3 0.1
C6 -0.850 -1.224 -0.658 -0.829 -1.239 -0.640 45.6 -18.8 23.2 0.8
C7 0.239 -0.189 -0.292 0.221 -0.172 -0.305 -14.3 10.0 -15.5 0.3
C8 -0.236 1.248 -0.412 -0.232 1.251 -0.391 -4.0 -16.6 53.5 0.5
C9 0.159 2.068 -1.412 0.164 2.049 -1.465 44.9 -14.5 -78.6 2.3
C10 -0.268 3.359 -1.591 -0.280 3.358 -1.585 -27.5 32.1 27.2 0.2
C11 -1.129 3.878 -0.612 -1.123 3.858 -0.607 3.8 -38.4 10.6 0.4
N12 -1.614 5.228 -0.714 -1.597 5.243 -0.720 13.2 25.2 -8.9 0.3
O13 -1.207 5.902 -1.664 -1.223 5.894 -1.685 -6.9 -7.3 4.6 0.0
O14 -2.330 5.664 0.172 -2.340 5.661 0.156 -6.6 -2.8 2.0 0.0
C15 -1.538 3.084 0.495 -1.532 3.099 0.478 -6.7 28.8 -13.4 0.3
C16 -1.069 1.798 0.592 -1.080 1.792 0.579 3.4 -13.6 -13.6 0.1
C17 0.723 -0.678 1.076 0.707 -0.632 1.061 -12.0 43.3 -3.5 1.1
O18 1.034 0.051 1.989 1.093 0.052 1.972 3.7 -10.4 -1.1 0.1
H19 1.345 -4.734 2.138 1.345 -4.745 2.142 -3.4 -2.9 2.2 0.0
H20 1.234 -4.797 0.349 1.241 -4.801 0.347 -13.6 -5.0 -17.3 0.0
H21 2.800 -5.081 1.152 2.795 -5.098 1.167 -13.4 2.9 -0.2 0.0
H22 0.172 -2.420 2.069 0.132 -2.451 2.052 -9.3 -9.4 16.0 0.2
H23 0.523 -2.875 -0.887 0.517 -2.901 -0.906 11.0 -6.4 -12.4 0.2
H24 -0.920 -3.313 0.021 -0.921 -3.327 0.038 -0.3 -5.0 1.9 0.1
H25 -1.062 -1.273 -1.697 -1.070 -1.264 -1.700 -4.5 1.9 -19.6 0.1
H26 -1.739 -1.051 -0.106 -1.748 -1.026 -0.090 -20.6 7.8 10.7 0.3
H27 1.076 -0.346 -0.980 1.081 -0.333 -0.967 1.6 -1.0 0.2 0.0
H28 0.826 1.676 -2.245 0.828 1.641 -2.215 -17.8 6.9 29.9 0.3
H29 0.015 4.004 -2.409 0.017 3.987 -2.409 3.2 -4.9 -1.3 0.0
H30 -2.245 3.516 1.216 -2.183 3.533 1.220 12.0 -6.1 -7.6 0.3
H31 -1.370 1.169 1.408 -1.378 1.194 1.428 -2.3 -1.2 7.2 0.1

Sum of the work: 9.3 kcal/mol. Energy above the relaxed shape: 9.3 kcal/mol

**C[S@@](=O)[C@@H](O)CC(=O)Cc1ccco1**

atom x y z x0 y0 z0 Fx Fy Fz work
C1 -3.635 2.096 1.017 -3.635 2.096 1.017 1.3 0.3 0.9 0.0
S2 -2.702 0.801 0.202 -2.702 0.801 0.202 1.5 -0.8 -2.6 0.0
O3 -2.289 1.315 -1.133 -2.289 1.315 -1.133 -0.8 -0.2 0.3 0.0
C4 -1.219 0.959 1.292 -1.219 0.959 1.292 -7.5 -5.8 18.1 0.0
O5 -1.518 0.447 2.554 -1.518 0.447 2.554 -9.5 2.4 8.5 0.0
C6 -0.066 0.248 0.681 -0.050 0.296 0.584 15.8 50.2 -103.7 6.4
C7 -0.240 -1.194 0.404 -0.240 -1.194 0.404 -3.5 -14.7 17.0 0.0
O8 -0.868 -1.856 1.206 -0.868 -1.856 1.206 -5.7 -12.5 -0.8 0.0
C9 0.369 -1.829 -0.829 0.369 -1.829 -0.829 -0.5 4.3 -0.5 0.0
C10 1.738 -1.334 -1.115 1.738 -1.334 -1.115 -1.0 0.3 -0.6 0.0
C11 2.285 -0.620 -2.129 2.285 -0.620 -2.129 -0.2 0.5 -0.7 0.0
C12 3.661 -0.420 -1.785 3.661 -0.420 -1.785 0.5 0.1 -0.4 0.0
C13 3.838 -1.024 -0.587 3.838 -1.024 -0.587 0.7 0.0 0.1 0.0
O14 2.676 -1.587 -0.158 2.676 -1.587 -0.158 0.2 -0.3 1.1 0.0
H15 -3.701 1.858 2.077 -3.701 1.858 2.077 0.0 -0.1 0.1 0.0
H16 -3.117 3.039 0.851 -3.117 3.039 0.851 -0.1 -0.1 0.1 0.0
H17 -4.623 2.123 0.568 -4.623 2.123 0.568 -0.2 -0.2 -0.4 0.0
H18 -1.031 2.030 1.388 -1.031 2.030 1.388 2.3 -1.1 -1.3 0.0
H19 -1.471 -0.518 2.469 -1.471 -0.518 2.469 -0.1 0.8 0.0 0.0
H20 0.857 0.443 1.176 0.857 0.443 1.176 14.7 -0.1 16.6 0.0
H21 0.107 0.774 -0.383 0.107 0.774 -0.383 -7.2 -23.2 47.4 0.0
H22 0.342 -2.910 -0.700 0.342 -2.910 -0.700 -0.3 0.4 0.9 0.0
H23 -0.276 -1.563 -1.670 -0.276 -1.563 -1.670 0.2 0.1 -0.5 0.0
H24 1.770 -0.275 -3.009 1.770 -0.275 -3.009 0.2 -0.3 0.4 0.0
H25 4.412 0.098 -2.354 4.412 0.098 -2.354 -0.3 -0.1 0.2 0.0
H26 4.686 -1.146 0.062 4.686 -1.146 0.062 -0.3 0.0 -0.2 0.0

Sum of the work: 6.4 kcal/mol. Energy above the relaxed shape: 6.8 kcal/mol

**C=CCCC(=O)O[C@@H](C=C)c1ccco1**

atom x y z x0 y0 z0 Fx Fy Fz work
C1 -0.030 0.333 4.576 -0.030 0.333 4.576 0.9 -0.2 -1.6 0.0
C2 0.551 0.002 3.423 0.551 0.002 3.423 -0.9 0.2 1.5 0.0
C3 0.718 -1.408 2.946 0.718 -1.408 2.946 1.5 1.5 0.1 0.0
C4 -0.037 -1.680 1.649 -0.037 -1.680 1.649 -5.3 0.0 -10.1 0.0
C5 0.534 -0.934 0.471 0.534 -0.934 0.471 -15.5 0.9 -26.9 0.0
O6 1.567 -0.313 0.469 1.567 -0.313 0.469 -41.8 -20.4 -16.9 0.0
O7 -0.416 -1.106 -0.823 -0.260 -1.073 -0.607 61.8 -9.0 146.1 20.5
C8 0.182 -0.376 -1.805 0.182 -0.376 -1.805 -15.9 13.2 -57.8 0.0
C9 -0.369 -1.144 -2.962 -0.369 -1.144 -2.962 12.2 11.0 -33.2 0.0
C10 0.405 -1.676 -3.904 0.405 -1.676 -3.904 -2.2 -1.7 -2.7 0.0
C11 -0.285 1.034 -1.760 -0.285 1.034 -1.760 3.2 5.8 -3.2 0.0
C12 0.334 2.194 -1.431 0.334 2.194 -1.431 -0.9 0.6 0.1 0.0
C13 -0.657 3.221 -1.542 -0.657 3.221 -1.542 -0.8 1.1 0.2 0.0
C14 -1.797 2.599 -1.926 -1.797 2.599 -1.926 0.1 0.7 0.1 0.0
O15 -1.593 1.264 -2.067 -1.593 1.264 -2.067 1.2 0.0 0.5 0.0
H16 -0.136 1.365 4.876 -0.136 1.365 4.876 0.0 0.0 0.0 0.0
H17 -0.410 -0.422 5.251 -0.410 -0.422 5.251 -0.1 -0.2 0.1 0.0
H18 0.927 0.778 2.767 0.927 0.778 2.767 0.0 0.9 0.1 0.0
H19 0.358 -2.095 3.713 0.358 -2.095 3.713 -0.2 0.0 -1.1 0.0
H20 1.776 -1.616 2.783 1.776 -1.616 2.783 0.3 -0.5 0.4 0.0
H21 -1.090 -1.414 1.740 -1.090 -1.414 1.740 -0.2 0.0 -1.2 0.0
H22 -0.005 -2.741 1.395 -0.005 -2.741 1.395 -0.3 0.1 -1.3 0.0
H23 1.270 -0.375 -1.820 1.270 -0.375 -1.820 1.1 -4.1 5.3 0.0
H24 -1.446 -1.238 -3.004 -1.446 -1.238 -3.004 0.5 1.0 1.4 0.0
H25 -0.020 -2.214 -4.739 -0.020 -2.214 -4.739 0.7 -2.3 0.8 0.0
H26 1.482 -1.581 -3.868 1.482 -1.581 -3.868 0.0 0.8 -0.5 0.0
H27 1.361 2.292 -1.127 1.361 2.292 -1.127 0.4 0.2 -0.4 0.0
H28 -0.537 4.274 -1.359 -0.537 4.274 -1.359 -0.1 0.2 0.0 0.0
H29 -2.792 2.945 -2.138 -2.792 2.945 -2.138 0.0 0.2 0.1 0.0

Sum of the work: 20.5 kcal/mol. Energy above the relaxed shape: 24.9 kcal/mol

**C=CCN/C=C\c1ccc(C#N)cc1**

atom x y z x0 y0 z0 Fx Fy Fz work
C1 2.823 -0.995 1.379 2.823 -0.995 1.379 7.6 -11.5 -1.6 0.0
C2 2.674 -0.339 2.528 2.674 -0.339 2.528 28.0 -5.0 -34.6 0.0
C3 1.671 0.696 2.650 1.566 0.631 2.829 -77.4 -61.5 152.3 19.7
N4 0.593 0.815 1.772 0.593 0.815 1.772 3.0 20.8 -39.7 0.0
C5 0.954 1.574 0.682 0.954 1.574 0.682 -12.8 5.2 -23.7 0.0
C6 0.441 1.541 -0.566 0.441 1.541 -0.566 1.6 2.4 0.6 0.0
C7 -0.602 0.651 -1.064 -0.602 0.651 -1.064 -0.9 -0.2 0.3 0.0
C8 -0.593 0.280 -2.418 -0.593 0.280 -2.418 -0.4 -0.4 -0.2 0.0
C9 -1.553 -0.568 -2.940 -1.553 -0.568 -2.940 0.2 0.1 -0.3 0.0
C10 -2.563 -1.067 -2.112 -2.563 -1.067 -2.112 -0.3 -0.4 -0.9 0.0
C11 -3.559 -1.948 -2.645 -3.559 -1.948 -2.645 1.4 1.3 0.8 0.0
N12 -4.364 -2.661 -3.077 -4.364 -2.661 -3.077 -1.1 -1.0 -0.6 0.0
C13 -2.606 -0.690 -0.771 -2.606 -0.690 -0.771 -0.1 0.2 1.0 0.0
C14 -1.639 0.162 -0.257 -1.639 0.162 -0.257 0.4 0.0 -0.6 0.0
H15 2.139 -0.858 0.553 2.139 -0.858 0.553 1.4 2.0 -1.2 0.0
H16 3.642 -1.684 1.236 3.642 -1.684 1.236 -3.2 -4.1 0.5 0.0
H17 3.387 -0.494 3.331 3.387 -0.494 3.331 -4.6 3.9 1.1 0.0
H18 1.039 0.308 3.729 1.039 0.308 3.729 38.7 21.0 -51.9 0.0
H19 1.991 1.610 3.066 1.991 1.610 3.066 14.8 30.6 -5.3 0.0
H20 0.067 -0.018 1.553 0.067 -0.018 1.553 3.9 -3.0 3.8 0.0
H21 1.747 2.282 0.892 1.747 2.282 0.892 -0.6 -0.5 -0.3 0.0
H22 0.890 2.212 -1.285 0.890 2.212 -1.285 -0.1 -0.1 -0.5 0.0
H23 0.188 0.662 -3.062 0.188 0.662 -3.062 0.2 0.2 -0.1 0.0
H24 -1.529 -0.850 -3.983 -1.529 -0.850 -3.983 0.1 0.1 0.5 0.0
H25 -3.405 -1.053 -0.140 -3.405 -1.053 -0.140 0.1 0.0 -0.1 0.0
H26 -1.727 0.493 0.768 -1.727 0.493 0.768 -0.2 0.1 0.3 0.0

Sum of the work: 19.7 kcal/mol. Energy above the relaxed shape: 23.2 kcal/mol